Bonds broken and formed, computed (gas phase, 298.15 K, bond dissociation enthalpies in kcal/mol, ±0.6 kcal/mol)

C=CC(N)C(=O)NCC(F)(F)F + C -> CNCC(F)(F)F + C=CC(N)C=O
Broken: N-C in C=CC(N)C(=O)NCC(F)(F)F 99.3, C-H in C 104.7
Formed: N-C in CNCC(F)(F)F 83.0, C-H in C=CC(N)C=O 89.0
ΔH = 204.0 - 172.0 = 32.0 kcal/mol